## Calculated conformers (gas phase, atoms numbered as in the SMILES, hydrogens last, ±0.004 eV)

### CC(=O)c1ccccc1Cc1ccc(C(F)(F)F)nc1

conformer: shape, ΔE (eV)
1: C1-C2-C4-C5 21°; C8-C9-C10-C11 -111°; C9-C10-C11-C12 -128°; C13-C14-C15-F16 -119°, 0.000
2: C1-C2-C4-C5 -17°; C8-C9-C10-C11 110°; C9-C10-C11-C12 -50°; C13-C14-C15-F16 -2°, 0.011
3: C1-C2-C4-C5 -28°; C8-C9-C10-C11 -74°; C9-C10-C11-C12 -72°; C13-C14-C15-F16 7°, 0.021
4: C1-C2-C4-C5 14°; C8-C9-C10-C11 -7°; C9-C10-C11-C12 91°; C13-C14-C15-F16 0°, 0.063

### C=CC(=O)N=[N+]=[N-]

1: C1-C2-C3-O4 -1°; C2-C3-N5-N6 180°, 0.000
2: C1-C2-C3-O4 180°; C2-C3-N5-N6 -180°, 0.003

10
C=CC(=O)N=[N+]=[N-] conformer 1, 0.000 eV
C 0.526 -1.774 -0.827
C -0.319 -0.775 -0.579
C 0.104 0.363 0.262
O 1.183 0.485 0.790
N -0.943 1.323 0.377
N -0.603 2.295 1.089
N -0.384 3.202 1.712
H 1.525 -1.755 -0.414
H 0.236 -2.614 -1.441
H -1.326 -0.750 -0.970

10
C=CC(=O)N=[N+]=[N-] conformer 2, 0.003 eV
C 0.227 -0.770 1.626
C 0.805 0.147 0.850
C 0.302 0.528 -0.481
O 0.824 1.365 -1.179
N -0.869 -0.191 -0.864
N -1.266 0.150 -1.998
N -1.692 0.392 -3.008
H -0.663 -1.291 1.305
H 0.637 -1.011 2.596
H 1.695 0.680 1.152

### C=C(C)CC(=O)c1ccc(OC)cc1

1: C1-C2-C4-C5 -130°; C2-C4-C5-O6 -104°; C4-C5-C7-C8 -177°; C9-C10-O11-C12 180°, 0.000
2: C1-C2-C4-C5 -130°; C2-C4-C5-O6 -103°; C4-C5-C7-C8 180°; C9-C10-O11-C12 0°, 0.002
3: C1-C2-C4-C5 111°; C2-C4-C5-O6 -3°; C4-C5-C7-C8 179°; C9-C10-O11-C12 0°, 0.015
4: C1-C2-C4-C5 111°; C2-C4-C5-O6 -3°; C4-C5-C7-C8 0°; C9-C10-O11-C12 0°, 0.016
5: C1-C2-C4-C5 -13°; C2-C4-C5-O6 102°; C4-C5-C7-C8 5°; C9-C10-O11-C12 -1°, 0.032